Isomers, computed (gas phase, 298.15 K)

**C7H3ClF4 (±2 kJ/mol)**

isomer: enthalpy above the lowest of these (kJ/mol)
- Fc1c(Cl)cccc1C(F)(F)F: 15.5
- Fc1ccc(Cl)c(C(F)(F)F)c1: 10.3
- Fc1cc(Cl)cc(C(F)(F)F)c1: 0.0

**C11H18FN3O (±3 kJ/mol)**

- N[C@@]1(CCCc2cnoc2)CC[C@@H](F)CN1: 41.1
- N[C@]1(/C=C/C=O)[C@H](F)C[C@@H]2CNCC[C@]21N: 0.0

**C5H6BrNO2 (±0.8 kJ/mol)**

- C=CCC(=O)O/N=C/Br: 11.3
- C=CCC(=O)O/N=C\Br: 0.0

**C7H7N5 (±0.9 kJ/mol)**

- C(=C\c1ncc[nH]1)/c1cnn[nH]1: 26.3
- C(=C/c1ncc[nH]1)/c1cnn[nH]1: 0.0

**C8H15NO3 (±0.9 kJ/mol)**

- CN(C)[C@@H](O)CC(=O)C[C@H]1CO1: 0.5
- CN(C)[C@@H](O)CC(=O)C[C@@H]1CO1: 0.0

**C7H13NS2 (±0.8 kJ/mol)**

- C1C[C@@H]2CSCS[C@@H]2CN1: 2.5
- C1C[C@@H]2CSCS[C@H]2CN1: 0.0

**C8H11NO2 (±2 kJ/mol)**

- CCc1cccnc1OOC: 249.3
- C#CCNC(=O)OCC1CC1: 187.0
- CC#C[C@@H](C=O)CNC(C)=O: 101.8
- OCC(CO)c1ccncc1: 16.2
- NCc1cccc(OCO)c1: 14.8
- CC(=O)/C=C/C=C/NC(C)=O: 0.0

**C10H14O3 (±1 kJ/mol)**

- C=C[C@@H](OC(=O)C[C@@H]1CO1)C1CC1: 1.2
- C=C[C@@H](OC(=O)C[C@H]1CO1)C1CC1: 0.0